Distorted molecules, computed positions (Å), relaxed positions (Å), forces (kcal/mol/Å, ±0.2) and work on the way back, half of force times distance (kcal/mol). Atoms in the order of the SMILES, hydrogens last

# CC(=O)/C=C\[C@@H](C=O)C(=O)O

atom x y z x0 y0 z0 Fx Fy Fz work
C1 1.939 -1.152 2.204 1.905 -1.053 2.250 77.3 -113.2 217.4 -1.9
C2 1.437 -0.526 1.232 1.252 -0.396 1.069 -253.1 186.7 -308.2 60.7
O3 1.710 -0.382 -0.013 1.827 -0.331 -0.011 66.8 -30.3 53.0 3.2
C4 0.009 0.137 1.224 -0.097 0.160 1.285 -132.4 31.7 25.1 8.1
C5 -1.163 0.396 0.209 -1.014 0.348 0.325 228.8 -62.0 40.7 20.9
C6 -0.782 0.078 -1.229 -0.865 0.072 -1.139 -152.0 69.5 13.9 6.7
C7 -2.275 -0.100 -1.918 -2.193 -0.319 -1.765 68.2 -66.2 78.3 16.0
O8 -3.195 -0.437 -1.200 -3.187 -0.541 -1.124 -4.3 26.2 -27.5 -2.4
C9 -0.287 1.300 -1.949 -0.337 1.307 -1.885 -134.2 -121.5 54.2 4.7
O10 -1.054 1.954 -2.514 -1.055 1.984 -2.569 -95.0 73.1 -83.1 3.4
O11 0.828 1.611 -1.762 0.953 1.570 -1.715 279.9 65.1 57.9 17.5
H12 2.068 -0.414 3.044 2.038 -0.313 3.041 3.9 -17.1 -12.8 -0.9
H13 2.852 -1.454 1.792 2.867 -1.462 1.964 44.0 -30.2 11.4 1.4
H14 1.271 -1.976 2.666 1.261 -1.836 2.648 26.6 27.9 -23.7 2.0
H15 -0.582 0.436 2.165 -0.374 0.359 2.312 41.1 -15.2 -10.2 4.1
H16 -1.958 0.809 0.696 -1.991 0.713 0.616 -52.2 23.3 8.5 -0.6
H17 -0.247 -0.785 -1.203 -0.157 -0.744 -1.309 37.5 -55.8 -11.1 1.1
H18 -2.053 -0.433 -2.886 -2.183 -0.403 -2.861 -26.1 5.5 -54.9 1.1
H19 1.339 1.119 -1.044 1.350 0.888 -1.134 -24.9 2.5 -29.1 0.9

Sum of the work: 146.1 kcal/mol. Energy above the relaxed shape: 145.3 kcal/mol

# CC(C)/C=C\O

atom x y z x0 y0 z0 Fx Fy Fz work
C1 1.503 0.855 0.034 1.503 0.855 0.034 0.8 -1.8 -1.9 0.0
C2 0.352 -0.129 -0.170 0.352 -0.129 -0.170 -9.1 8.3 36.2 0.0
C3 0.736 -1.516 0.344 0.736 -1.516 0.344 1.7 0.1 -2.1 0.0
C4 -0.883 0.378 0.645 -0.889 0.361 0.517 -38.2 -23.1 -241.1 15.7
C5 -2.060 0.642 -0.057 -2.060 0.642 -0.057 35.6 -3.6 52.3 0.0
O6 -2.367 0.547 -1.383 -2.367 0.547 -1.383 11.3 -1.8 10.9 0.0
H7 1.721 0.960 1.097 1.721 0.960 1.097 0.4 0.0 0.0 0.0
H8 2.408 0.504 -0.462 2.408 0.504 -0.462 1.2 0.3 -0.3 0.0
H9 1.252 1.840 -0.356 1.252 1.840 -0.356 -0.1 0.3 0.0 0.0
H10 0.174 -0.212 -1.247 0.174 -0.212 -1.247 -7.9 3.0 3.4 0.0
H11 -0.070 -2.231 0.185 -0.070 -2.231 0.185 -0.1 -0.1 -0.1 0.0
H12 1.632 -1.883 -0.157 1.632 -1.883 -0.157 0.3 -0.8 0.0 0.0
H13 0.941 -1.473 1.414 0.941 -1.473 1.414 0.3 -0.2 0.1 0.0
H14 -0.833 0.499 1.590 -0.833 0.499 1.590 6.8 19.0 146.6 0.0
H15 -2.909 0.987 0.512 -2.909 0.987 0.512 -4.5 1.0 -3.4 0.0
H16 -1.590 0.247 -1.861 -1.590 0.247 -1.861 1.2 -0.6 -0.7 0.0

Sum of the work: 15.7 kcal/mol. Energy above the relaxed shape: 14.6 kcal/mol

# N[C@@H](CS)C(=O)O

atom x y z x0 y0 z0 Fx Fy Fz work
N1 0.931 1.610 -0.094 0.924 1.548 0.271 35.1 -3.2 180.4 32.9
C2 -0.085 0.571 0.338 -0.209 0.653 0.259 -41.5 99.8 -151.1 12.6
C3 -0.622 0.381 -1.233 -0.601 0.311 -1.176 7.2 -83.3 95.8 5.7
S4 0.553 -0.588 -2.120 0.685 -0.585 -2.089 25.6 109.8 -101.0 0.3
C5 0.057 -0.703 1.070 0.004 -0.607 1.086 -203.0 196.8 -218.7 13.1
O6 0.956 -0.891 1.616 0.959 -0.832 1.779 330.6 -123.0 236.8 16.2
O7 -0.997 -1.293 0.776 -1.037 -1.462 0.979 -82.1 -196.9 99.1 28.3
H8 1.869 1.185 -0.232 1.700 1.096 -0.200 -16.8 -1.3 1.7 1.5
H9 1.063 1.857 1.279 1.229 1.700 1.224 13.6 4.1 -105.1 3.7
H10 -0.905 1.211 0.693 -1.066 1.161 0.710 3.6 -12.5 12.7 0.1
H11 -0.670 1.331 -1.662 -0.738 1.243 -1.718 -14.2 24.9 -16.0 -0.2
H12 -1.447 -0.282 -1.052 -1.527 -0.255 -1.206 -29.9 14.1 -23.2 3.2
H13 0.649 -1.641 -1.560 0.516 -1.763 -1.477 -4.5 -105.2 70.7 9.7
H14 -0.848 -2.252 1.627 -0.837 -2.207 1.559 -23.7 75.9 -82.3 4.4

Sum of the work: 131.5 kcal/mol. Energy above the relaxed shape: 153.6 kcal/mol

# CC(=O)Cc1cccc(CC(=O)O)c1

atom x y z x0 y0 z0 Fx Fy Fz work
C1 0.242 -2.213 -2.110 0.323 -2.128 -2.082 138.8 79.2 98.8 10.4
C2 0.831 -0.935 -2.721 0.896 -0.896 -2.729 79.6 28.3 -56.3 3.4
O3 1.888 -0.865 -3.441 1.905 -0.920 -3.397 -76.4 -25.3 55.8 1.3
C4 0.166 0.456 -2.474 0.154 0.413 -2.484 -28.2 -43.4 1.3 1.1
C5 0.370 0.912 -1.064 0.376 0.866 -1.064 15.9 5.7 36.9 -0.1
C6 1.610 1.525 -0.690 1.558 1.520 -0.715 -40.5 -8.1 27.6 0.7
C7 1.877 1.867 0.697 1.799 1.870 0.606 -114.2 -61.9 -100.8 8.9
C8 0.836 1.562 1.584 0.871 1.554 1.594 75.1 19.1 41.1 1.4
C9 -0.293 0.870 1.265 -0.310 0.899 1.262 -44.3 3.4 22.9 0.4
C10 -1.352 0.528 2.332 -1.301 0.524 2.324 70.5 -7.3 20.3 1.7
C11 -1.487 -0.966 2.445 -1.509 -0.968 2.454 -43.3 -48.2 9.3 0.6
O12 -1.162 -1.846 1.663 -1.149 -1.812 1.679 -2.7 38.4 27.1 0.9
O13 -2.227 -1.303 3.610 -2.198 -1.257 3.578 44.9 165.4 -32.2 5.0
C14 -0.581 0.593 -0.042 -0.551 0.571 -0.072 38.9 1.0 -51.5 1.3
H15 0.924 -3.032 -2.195 0.973 -2.977 -2.268 3.1 -10.0 -8.4 0.1
H16 -0.650 -2.337 -2.448 -0.669 -2.326 -2.492 -129.3 -26.2 -46.1 2.1
H17 0.202 -1.919 -0.963 0.202 -1.975 -1.010 -5.6 -18.9 -47.9 1.7
H18 -0.906 0.283 -2.680 -0.912 0.264 -2.664 4.0 6.9 6.2 0.0
H19 0.524 1.110 -3.246 0.539 1.144 -3.192 10.2 8.4 -1.7 0.2
H20 2.259 1.735 -1.519 2.289 1.742 -1.481 14.2 4.1 2.0 0.3
H21 2.718 2.388 0.787 2.715 2.380 0.870 75.0 44.9 35.7 1.2
H22 1.124 1.776 2.625 1.069 1.814 2.625 -18.6 -1.9 -6.3 0.5
H23 -2.250 1.030 2.127 -2.286 0.949 2.113 -34.7 4.4 -9.3 0.5
H24 -1.059 0.883 3.361 -1.007 0.909 3.299 -1.6 -6.2 -24.4 0.6
H25 -2.330 -2.168 3.602 -2.314 -2.215 3.585 -16.5 -149.7 -3.2 3.4
H26 -1.430 0.025 -0.355 -1.466 0.055 -0.334 -14.4 -2.0 3.1 0.3

Sum of the work: 47.8 kcal/mol. Energy above the relaxed shape: 46.9 kcal/mol